Conformers, computed (isolated molecules, atoms numbered as in the SMILES, hydrogens last, from a machine-learned potential, ±0.1 kcal/mol):

CC(=O)N[C@@H]1CCC[C@@H](C(C)(C)C)C1

conformer: shape | energy above the lowest (kcal/mol)
1: C1-C2-N4-C5 180°; C2-N4-C5-C6 -159°; C8-C9-C10-C11 -176°; N4 on C5 axial; C10 on C9 equatorial | 0.00
2: C1-C2-N4-C5 -180°; C2-N4-C5-C6 -80°; C8-C9-C10-C11 64°; N4 on C5 axial; C10 on C9 equatorial | 0.15
3: C1-C2-N4-C5 11°; C2-N4-C5-C6 -152°; C8-C9-C10-C11 65°; N4 on C5 axial; C10 on C9 equatorial | 2.61
4: C1-C2-N4-C5 5°; C2-N4-C5-C6 -167°; C8-C9-C10-C11 -60°; N4 on C5 axial; C10 on C9 equatorial | 3.03
5: C1-C2-N4-C5 -176°; C2-N4-C5-C6 -161°; C8-C9-C10-C11 -168° | 3.80

CC(=O)N[C@@H]1CCC[C@H](C(C)(C)C)C1

1: C1-C2-N4-C5 -176°; C2-N4-C5-C6 -158°; C8-C9-C10-C11 -63°; N4 on C5 equatorial; C10 on C9 equatorial | 0.00
2: C1-C2-N4-C5 176°; C2-N4-C5-C6 -79°; C8-C9-C10-C11 176°; N4 on C5 equatorial; C10 on C9 equatorial | 0.19
3: C1-C2-N4-C5 -178°; C2-N4-C5-C6 -158°; C8-C9-C10-C11 169°; N4 on C5 equatorial; C10 on C9 equatorial | 0.32
4: C1-C2-N4-C5 13°; C2-N4-C5-C6 -152°; C8-C9-C10-C11 57°; N4 on C5 equatorial; C10 on C9 equatorial | 2.44
5: C1-C2-N4-C5 -9°; C2-N4-C5-C6 -87°; C8-C9-C10-C11 -64°; N4 on C5 equatorial; C10 on C9 equatorial | 2.59

NC(=O)Cc1cccc(S)c1

1: H12-N1-C2-O3 180°; N1-C2-C4-C5 -1°; C2-C4-C5-C6 92°; C8-C9-S10-H19 179° | 0.00
2: H12-N1-C2-O3 -2°; N1-C2-C4-C5 -11°; C2-C4-C5-C6 -88°; C8-C9-S10-H19 -5° | 0.04
3: H12-N1-C2-O3 -5°; N1-C2-C4-C5 -14°; C2-C4-C5-C6 93°; C8-C9-S10-H19 -2° | 0.08
4: H12-N1-C2-O3 -11°; N1-C2-C4-C5 -80°; C2-C4-C5-C6 123°; C8-C9-S10-H19 -173° | 0.67

OCC(Cl)CO

1: H7-O1-C2-C3 64°; O1-C2-C3-Cl4 -63°; C2-C3-C5-O6 58°; C3-C5-O6-H13 62° | 0.00
2: H7-O1-C2-C3 -62°; O1-C2-C3-Cl4 68°; C2-C3-C5-O6 -57°; C3-C5-O6-H13 84° | 0.11
3: H7-O1-C2-C3 -62°; O1-C2-C3-Cl4 61°; C2-C3-C5-O6 -66°; C3-C5-O6-H13 168° | 0.79
4: H7-O1-C2-C3 177°; O1-C2-C3-Cl4 -176°; C2-C3-C5-O6 -178°; C3-C5-O6-H13 -59° | 1.17
5: H7-O1-C2-C3 62°; O1-C2-C3-Cl4 -64°; C2-C3-C5-O6 52°; C3-C5-O6-H13 169° | 2.18

13
OCC(Cl)CO conformer 1, 0.00 kcal/mol
O -1.6073 1.6510 0.6889
C -0.3891 1.1522 0.1844
C -0.4715 -0.3156 -0.1820
Cl -0.8155 -1.2645 1.3144
C 0.7962 -0.8539 -0.8169
O 1.9322 -0.7001 0.0033
H -1.7949 1.1848 1.5074
H 0.4364 1.3098 0.8799
H -0.1808 1.7145 -0.7263
H -1.3242 -0.4893 -0.8355
H 0.9930 -0.2815 -1.7239
H 0.6444 -1.8982 -1.0983
H 1.7811 -1.2093 0.8046

13
OCC(Cl)CO conformer 2, 0.11 kcal/mol
O -0.7712 -0.7632 -1.4815
C -0.6494 0.5272 -0.9202
C 0.5094 0.6305 0.0505
Cl 2.0519 0.4902 -0.8611
C 0.5061 -0.4606 1.1119
O -0.7080 -0.4479 1.8371
H 0.0306 -0.9381 -1.9820
H -1.5718 0.7144 -0.3728
H -0.5476 1.2931 -1.6913
H 0.5125 1.6159 0.5115
H 1.3102 -0.2773 1.8205
H 0.6783 -1.4259 0.6365
H -1.3510 -0.9581 1.3408

13
OCC(Cl)CO conformer 3, 0.79 kcal/mol
O 0.4672 -1.4631 -1.2349
C -0.6612 -0.6840 -0.9052
C -0.2902 0.6469 -0.2784
Cl 0.6927 1.5922 -1.4454
C 0.5105 0.5042 0.9988
O -0.3640 -0.0930 1.9441
H 0.9788 -0.9684 -1.8809
H -1.2273 -1.2514 -0.1694
H -1.2929 -0.5071 -1.7786
H -1.1891 1.2298 -0.0895
H 0.8422 1.4888 1.3323
H 1.3818 -0.1233 0.8057
H 0.1513 -0.3717 2.7014

13
OCC(Cl)CO conformer 4, 1.17 kcal/mol
O -0.6781 -1.8213 0.5503
C -0.3089 -0.5908 1.1521
C 0.5681 0.1302 0.1508
Cl 1.1479 1.6443 0.9217
C -0.1679 0.4781 -1.1263
O 0.6612 1.1061 -2.0760
H -1.1918 -2.3274 1.1808
H 0.2491 -0.7476 2.0765
H -1.1850 0.0254 1.3737
H 1.4562 -0.4551 -0.0742
H -1.0366 1.0964 -0.8780
H -0.5189 -0.4474 -1.5769
H 1.0047 1.9089 -1.6745

CC(C)C[C@@H](c1nnns1)N1COC[C@@H]1C(C)(C)C

1: C1-C2-C4-C5 165°; C2-C4-C5-C6 162°; C4-C5-C6-N7 50°; C4-C5-N11-C12 169°; C14-C15-C16-C17 175° | 0.00
2: C1-C2-C4-C5 63°; C2-C4-C5-C6 63°; C4-C5-C6-N7 42°; C4-C5-N11-C12 -47°; C14-C15-C16-C17 58° | 0.16
3: C1-C2-C4-C5 58°; C2-C4-C5-C6 56°; C4-C5-C6-N7 -117°; C4-C5-N11-C12 -44°; C14-C15-C16-C17 58° | 1.15
4: C1-C2-C4-C5 -75°; C2-C4-C5-C6 67°; C4-C5-C6-N7 51°; C4-C5-N11-C12 171°; C14-C15-C16-C17 177° | 1.56
5: C1-C2-C4-C5 62°; C2-C4-C5-C6 133°; C4-C5-C6-N7 51°; C4-C5-N11-C12 171°; C14-C15-C16-C17 176° | 2.43